## Calculated effects of one substituent (isolated molecules, 298.15 K, ±0.5 kcal/mol)

### Bond dissociation enthalpy

substituent,molecule,product,bond dissociation enthalpy (kcal/mol)
formyl,CS(=O)(=O)N1CCN(C=O)CC1,CS(=O)(=O)N1[CH]CN(C=O)CC1 + [H],95.6
phenyl,CS(=O)(=O)N1CCN(c2ccccc2)CC1,CS(=O)(=O)N1[CH]CN(c2ccccc2)CC1 + [H],95.6
tert-butyl,CC(C)(C)N1CCN(S(C)(=O)=O)CC1,CC(C)(C)N1C[CH]N(S(C)(=O)=O)CC1 + [H],95.5
methoxycarbonyl,COC(=O)N1CCN(S(C)(=O)=O)CC1,COC(=O)N1C[CH]N(S(C)(=O)=O)CC1 + [H],95.5
fluoro,CS(=O)(=O)N1CCN(F)CC1,CS(=O)(=O)N1[CH]CN(F)CC1 + [H],98.0
cyano,CS(=O)(=O)N1CCN(C#N)CC1,CS(=O)(=O)N1[CH]CN(C#N)CC1 + [H],95.5
methyl,CN1CCN(S(C)(=O)=O)CC1,CN1C[CH]N(S(C)(=O)=O)CC1 + [H],95.5
methoxy,CON1CCN(S(C)(=O)=O)CC1,CON1C[CH]N(S(C)(=O)=O)CC1 + [H],95.5
cyclopropyl,CS(=O)(=O)N1CCN(C2CC2)CC1,CS(=O)(=O)N1[CH]CN(C2CC2)CC1 + [H],95.6
vinyl,C=CN1CCN(S(C)(=O)=O)CC1,C=CN1C[CH]N(S(C)(=O)=O)CC1 + [H],95.8
ethyl,CCN1CCN(S(C)(=O)=O)CC1,CCN1C[CH]N(S(C)(=O)=O)CC1 + [H],95.4
acetoxy,CC(=O)ON1CCN(S(C)(=O)=O)CC1,CC(=O)ON1C[CH]N(S(C)(=O)=O)CC1 + [H],95.6
hydroxy,CS(=O)(=O)N1CCN(O)CC1,CS(=O)(=O)N1[CH]CN(O)CC1 + [H],96.0
aminomethyl,CS(=O)(=O)N1CCN(CN)CC1,CS(=O)(=O)N1[CH]CN(CN)CC1 + [H],95.7
methylthio,CSN1CCN(S(C)(=O)=O)CC1,CSN1C[CH]N(S(C)(=O)=O)CC1 + [H],95.8
mercapto,CS(=O)(=O)N1CCN(S)CC1,CS(=O)(=O)N1[CH]CN(S)CC1 + [H],95.6
ethynyl,C#CN1CCN(S(C)(=O)=O)CC1,C#CN1C[CH]N(S(C)(=O)=O)CC1 + [H],95.7
bromo,CS(=O)(=O)N1CCN(Br)CC1,CS(=O)(=O)N1[CH]CN(Br)CC1 + [H],94.7
amino,CS(=O)(=O)N1CCN(N)CC1,CS(=O)(=O)N1[CH]CN(N)CC1 + [H],95.7
carbamoyl,CS(=O)(=O)N1CCN(C(N)=O)CC1,CS(=O)(=O)N1[CH]CN(C(N)=O)CC1 + [H],96.4

substituent	molecule	product	bond dissociation enthalpy (kcal/mol)
ethyl	CCc1cccc(CC)c1	CCc1[c]c(CC)ccc1 + [H]	112.3
carbamoyl	CCc1cccc(C(N)=O)c1	CCc1[c]c(C(N)=O)ccc1 + [H]	110.8
fluoro	CCc1cccc(F)c1	CCc1[c]c(F)ccc1 + [H]	115.1
nitro	CCc1cccc([N+](=O)[O-])c1	CCc1[c]c([N+](=O)[O-])ccc1 + [H]	115.3
hydroxy	CCc1cccc(O)c1	CCc1[c]c(O)ccc1 + [H]	113.2
acetoxy	CCc1cccc(OC(C)=O)c1	CCc1[c]c(OC(C)=O)ccc1 + [H]	113.4
hydroxymethyl	CCc1cccc(CO)c1	CCc1[c]c(CO)ccc1 + [H]	112.5
H	ethylbenzene, CCc1ccccc1	CCc1[c]cccc1 + [H]	112.5
dimethylamino	CCc1cccc(N(C)C)c1	CCc1[c]c(N(C)C)ccc1 + [H]	111.1
acetamido	CCc1cccc(NC(C)=O)c1	CCc1[c]c(NC(C)=O)ccc1 + [H]	113.0
methyl	CCc1cccc(C)c1	CCc1[c]c(C)ccc1 + [H]	112.3
carboxy	CCc1cccc(C(=O)O)c1	CCc1[c]c(C(=O)O)ccc1 + [H]	113.7
benzyl	CCc1cccc(Cc2ccccc2)c1	CCc1[c]c(Cc2ccccc2)ccc1 + [H]	112.5
tert-butyl	CCc1cccc(C(C)(C)C)c1	CCc1[c]c(C(C)(C)C)ccc1 + [H]	111.1
methoxy	CCc1cccc(OC)c1	CCc1[c]c(OC)ccc1 + [H]	112.4
chloro	CCc1cccc(Cl)c1	CCc1[c]c(Cl)ccc1 + [H]	114.3
cyano	CCc1cccc(C#N)c1	CCc1[c]c(C#N)ccc1 + [H]	114.3
phenyl	CCc1cccc(-c2ccccc2)c1	CCc1[c]c(-c2ccccc2)ccc1 + [H]	112.4
methylsulfonyl	CCc1cccc(S(C)(=O)=O)c1	CCc1[c]c(S(C)(=O)=O)ccc1 + [H]	114.2
vinyl	C=Cc1cccc(CC)c1	C=Cc1[c]c(CC)ccc1 + [H]	112.0

### Deprotonation enthalpy

substituent,molecule,product,deprotonation enthalpy (kcal/mol)
ethynyl,C#CCC(N)CC(C)=O,C#CCC(N)[CH-]C(C)=O,360.0
ethyl,CCCC(N)CC(C)=O,CCCC(N)[CH-]C(C)=O,363.1
fluoro,CC(=O)CC(N)CF,CC(=O)[CH-]C(N)CF,359.5
methoxycarbonyl,COC(=O)CC(N)CC(C)=O,COC(=O)CC(N)[CH-]C(C)=O,358.6
acetoxy,CC(=O)CC(N)COC(C)=O,CC(=O)[CH-]C(N)COC(C)=O,357.6
hydroxy,CC(=O)CC(N)CO,CC(=O)[CH-]C(N)CO,354.1
methyl,CCC(N)CC(C)=O,CCC(N)[CH-]C(C)=O,362.7
methylthio,CSCC(N)CC(C)=O,CSCC(N)[CH-]C(C)=O,359.9
H,CC(=O)CC(C)N,CC(=O)[CH-]C(C)N,362.7
formyl,CC(=O)CC(N)CC=O,CC(=O)[CH-]C(N)CC=O,356.9
carbamoyl,CC(=O)CC(N)CC(N)=O,CC(=O)[CH-]C(N)CC(N)=O,352.5
methoxy,COCC(N)CC(C)=O,COCC(N)[CH-]C(C)=O,362.9
chloro,CC(=O)CC(N)CCl,CC(=O)[CH-]C(N)CCl,356.4
nitro,CC(=O)CC(N)C[N+](=O)[O-],CC(=O)[CH-]C(N)C[N+](=O)[O-],350.5
bromo,CC(=O)CC(N)CBr,CC(=O)[CH-]C(N)CBr,354.9
hydroxymethyl,CC(=O)CC(N)CCO,CC(=O)[CH-]C(N)CCO,351.2
dimethylamino,CC(=O)CC(N)CN(C)C,CC(=O)[CH-]C(N)CN(C)C,362.8
acetamido,CC(=O)CC(N)CNC(C)=O,CC(=O)[CH-]C(N)CNC(C)=O,347.7
phenyl,CC(=O)CC(N)Cc1ccccc1,CC(=O)[CH-]C(N)Cc1ccccc1,361.0
carboxy,CC(=O)CC(N)CC(=O)O,CC(=O)[CH-]C(N)CC(=O)O,346.5